# Calculated tautomers (gas phase, 298.15 K, machine-learned potential, ±1.9 kJ/mol)

tautomer A: tautomer B, ΔH (A to B) (kJ/mol), ΔG (A to B) (kJ/mol)
CCN1CC(C=O)CC1=O: CCN1CC(C=O)C=C1O, 112, 113
CCN1CC(C=O)CC1=O: CCN1CC(=CO)C=C1O, 133, 133
CCN1CC(C=O)CC1=O: CCN1CC(=CO)CC1=O, 33, 32